Enthalpies of homolysis of CC(=O)OC(=O)C[N+](=O)[O-] (calculated, gas phase, 298.15 K, from a machine-learned potential, ±2 kJ/mol)

bond: radicals formed; enthalpy of homolysis (kJ/mol)
C-C: [CH3] + O=[C]OC(=O)C[N+](=O)[O-]; 389.5
C-O: C[C]=O + [O]C(=O)C[N+](=O)[O-]; 387.6
C-O: CC([O])=O + O=[C]C[N+](=O)[O-]; 372.3
C-C: CC(=O)O[C]=O + [CH2][N+](=O)[O-]; 350.1
C-H: [CH2]C(=O)OC(=O)C[N+](=O)[O-] + [H]; 411.6
C-H: CC(=O)OC(=O)[CH][N+](=O)[O-] + [H]; 403.3
C-N: [CH2]C(=O)OC(C)=O + O=[N+][O-]; 210.8